Heats of reaction, computed (isolated molecules, 298.15 K, from a machine-learned potential, ±2 kJ/mol)

| reaction | reaction enthalpy (kJ/mol) | Gibbs energy of reaction (kJ/mol) |
| --- | --- | --- |
| CC(=O)c1cn[nH]c1 + C → CC + O=Cc1cn[nH]c1 | 42.5 | 40.4 |
| CC(=O)c1cn[nH]c1 + CO → COC(C)(O)c1cn[nH]c1 | -24.4 | 30.6 |
| CC(=O)c1cn[nH]c1 + [H][H] → CC(O)c1cn[nH]c1 | -42.2 | -5.4 |
| CC(=O)c1cn[nH]c1 + C#N → CC(O)(C#N)c1cn[nH]c1 | -28.0 | 19.8 |
| C#CCC(=O)C1CC1 + [H][H] → C#CCC(=O)C(C)C | -143.1 | -110.3 |
| C#CCC(=O)C1CC1 + ClCl → C#CC(Cl)C(=O)C1CC1 + Cl | -102.4 | -99.8 |
| C#CCC(=O)C1CC1 + CN → C#CCC(=NC)C1CC1 + O | 9.0 | 13.5 |
| C#CCC(=O)C1CC1 + [H][H] → C=CCC(=O)C1CC1 | -171.6 | -134.7 |
| CC(C)COCCCO + C → CC + CCCOCCCO | 18.5 | 14.0 |
| CC(C)COCCCO → CC(C)COCCC=O + [H][H] | 78.7 | 39.5 |
| CC(C)COCCCO + C → CC(C)C + COCCCO | 24.6 | 18.3 |
| CC(C)COCCCO + ClCl → CC(C)COCC(Cl)CO + Cl | -126.1 | -123.2 |
| CSCC=CC(=O)CS + [H][H] → CSCCCC(=O)CS | -119.2 | -77.9 |
| CSCC=CC(=O)CS + ClCl → CSC(Cl)C=CC(=O)CS + Cl | -116.0 | -112.4 |
| CSCC=CC(=O)CS + CO → COC(O)(C=CCSC)CS | -35.0 | 20.7 |
| CSCC=CC(=O)CS + [H][H] → CSCC=CC(O)CS | -57.4 | -21.3 |
| C#CCC(=O)CC=C + C#N → C#CCC(O)(C#N)CC=C | -55.1 | -5.8 |
| C#CCC(=O)CC=C + Br → C#CCC(=O)CC(C)Br | -83.1 | -37.0 |
| C#CCC(=O)CC=C + Br → C#CCC(=O)CCCBr | -78.9 | -31.6 |
| C#CCC(=O)CC=C + ClCl → C#CCC(=O)C(Cl)C=C + Cl | -112.9 | -109.7 |
| CCNC(=O)C(N)N + C → CC + CNC(=O)C(N)N | 19.4 | 13.7 |
| CCNC(=O)C(N)N + ClCl → CC(Cl)NC(=O)C(N)N + Cl | -132.9 | -129.7 |
| CCNC(=O)C(N)N + ClCl → NC(N)C(=O)NCCCl + Cl | -121.1 | -117.8 |
| CCNC(=O)C(N)N + O → CCN + NC(N)C(=O)O | 39.7 | 35.8 |
| C=CC(O)C1CO1 → C=CC(=O)C1CO1 + [H][H] | 63.9 | 25.8 |
| C=CC(O)C1CO1 + Br → CC(Br)C(O)C1CO1 | -84.5 | -38.2 |
| C=CC(O)C1CO1 → C=CC=C1CO1 + O | 58.1 | 9.2 |
| C=CC(O)C1CO1 + O → OCCC(O)C1CO1 | -45.6 | 2.7 |
| C=CSC(C=C)C1CO1 + C → C=C + C=CSC(C)C1CO1 | 16.4 | 11.5 |
| C=CSC(C=C)C1CO1 + Br → C=CSC(C(C)Br)C1CO1 | -77.6 | -31.5 |
| C=CSC(C=C)C1CO1 + O → C=CC(SC(C)O)C1CO1 | -54.6 | -7.4 |
| C=CSC(C=C)C1CO1 + O → C=CSC(C=C)C(O)CO | -100.0 | -55.1 |
| C=C(C)CC(=C)O + BrBr → C=C(C)CC(O)(Br)CBr | -112.6 | -62.6 |
| C=C(C)CC(=C)O + Br → C=C(O)CC(C)(C)Br | -76.9 | -28.6 |
| C=C(C)CC(=C)O + ClCl → C=C(O)CC(=C)CCl + Cl | -114.3 | -112.0 |
| C=C(C)CC(=C)O + Br → C=C(C)CC(O)CBr | -51.4 | -6.5 |
| C=C=CCC1CO1 + ClCl → C=C=CC(Cl)C1CO1 + Cl | -121.1 | -118.5 |
| C=C=CCC1CO1 + O → OCC=CCC1CO1 | -78.8 | -32.4 |
| C=C=CCC1CO1 + C=CC=C → C1=CCC(=CCC2CO2)CC1 | -211.7 | -149.7 |
| C=C=CCC1CO1 + ClCl → C=C=CCC1(Cl)CO1 + Cl | -131.1 | -127.8 |
| CCCOCBr + ClCl → ClCCCOCBr + Cl | -121.9 | -118.8 |
| CCCOCBr + Cl → CCCOCCl + Br | 7.7 | 7.3 |
| CCCOCBr + ClCl → CCCOC(Cl)Br + Cl | -117.6 | -114.6 |
| CCCOCBr + N → CCCOCN + Br | 7.5 | 8.6 |
| CC(C)(C)CC(O)CN → CC(C)(C)CC(=O)CN + [H][H] | 62.7 | 22.9 |
| CC(C)(C)CC(O)CN → CC(C)(C)C=CCN + O | 49.6 | -0.4 |
| CC(C)(C)CC(O)CN + ClCl → CC(C)(C)C(Cl)C(O)CN + Cl | -121.7 | -116.5 |
| CC(C)(C)CC(O)CN + ClCl → CC(C)(C)CC(O)(Cl)CN + Cl | -143.8 | -138.0 |